# Computed bond dissociation enthalpies (isolated molecules, 298.15 K, from a machine-learned potential, ±0.5 kcal/mol)

## NC(=O)C1CCC1

bond: radicals formed | bond dissociation enthalpy (kcal/mol)
C-N: [NH2] + O=[C]C1CCC1 | 98.4
C-C: N[C]=O + [CH]1CCC1 | 88.2
N-H: [NH]C(=O)C1CCC1 + [H] | 112.0
C-H: NC(=O)[C]1CCC1 + [H] | 93.5
C-H: NC(=O)C1[CH]CC1 + [H] | 100.5
C-H: NC(=O)C1C[CH]C1 + [H] | 100.5

## C=C(C)CC(O)=CS(C)=O

C-C: C=[C]CC(O)=CS(C)=O + [CH3] | 99.9
C-C: C=[C]C + [CH2]C(O)=CS(C)=O | 87.7
C-C: [CH2]C(=C)C + CS(=O)C=[C]O | 86.4
C-O: C=C(C)C[C]=CS(C)=O + [OH] | 115.6
C-S: [CH]=C(O)CC(=C)C + C[S]=O | 73.4
C-S: C=C(C)CC(O)=C[S]=O + [CH3] | 49.9
C-H: [CH]=C(C)CC(O)=CS(C)=O + [H] | 112.3
C-H: [CH2]C(=C)CC(O)=CS(C)=O + [H] | 88.4
C-H: C=C(C)[CH]C(O)=CS(C)=O + [H] | 82.2
O-H: C=C(C)CC([O])=CS(C)=O + [H] | 90.3
C-H: C=C(C)CC(O)=[C]S(C)=O + [H] | 114.1
C-H: [CH2]S(=O)C=C(O)CC(=C)C + [H] | 102.7

## CC(=O)Nc1nc(C(=O)Oc2[nH]c(C#N)nc2O)no1

C-C: [CH3] + N#Cc1nc(O)c(OC(=O)c2noc(N[C]=O)n2)[nH]1 | 91.9
C-N: C[C]=O + N#Cc1nc(O)c(OC(=O)c2noc([NH])n2)[nH]1 | 87.6
C-N: CC([NH])=O + N#Cc1nc(O)c(OC(=O)c2n[c]on2)[nH]1 | 121.0
C-C: CC(=O)Nc1n[c]no1 + N#Cc1nc(O)c(O[C]=O)[nH]1 | 108.1
C-O: CC(=O)Nc1nc([C]=O)no1 + N#Cc1nc(O)c([O])[nH]1 | 53.7
C-O: CC(=O)Nc1nc(C([O])=O)no1 + N#Cc1nc(O)[c][nH]1 | 105.1
C-C: CC(=O)Nc1nc(C(=O)Oc2[nH][c]nc2O)no1 + [C]#N | 135.1
C-O: CC(=O)Nc1nc(C(=O)Oc2[c]nc(C#N)[nH]2)no1 + [OH] | 117.1
C-H: [CH2]C(=O)Nc1nc(C(=O)Oc2[nH]c(C#N)nc2O)no1 + [H] | 98.0
N-H: CC(=O)[N]c1nc(C(=O)Oc2[nH]c(C#N)nc2O)no1 + [H] | 104.4
N-H: CC(=O)Nc1nc(C(=O)OC2=C(O)N=C(C#N)[N]2)no1 + [H] | 81.4
O-H: CC(=O)Nc1nc(C(=O)Oc2[nH]c(C#N)nc2[O])no1 + [H] | 83.2

## ClCCc1ccncc1

C-Cl: [Cl] + [CH2]Cc1ccncc1 | 85.0
C-C: [CH2]Cl + [CH2]c1ccncc1 | 77.2
C-C: [CH2]CCl + [c]1ccncc1 | 102.0
C-H: Cl[CH]Cc1ccncc1 + [H] | 98.0
C-H: ClC[CH]c1ccncc1 + [H] | 89.2
C-H: ClCCc1[c]cncc1 + [H] | 113.2
C-H: ClCCc1c[c]ncc1 + [H] | 107.4